## Calculated tautomers (gas phase, 298.15 K, from a machine-learned potential, ±1.5 kJ/mol)

{"tautomer_a": "C#CCC1CCC1=O", "tautomer_b": "C#CCC1=C(O)CC1", "delta_h_a_to_b_kj_per_mol": 48.6, "delta_g_a_to_b_kj_per_mol": 50.8}
{"tautomer_a": "C#CCC1CCC1=O", "tautomer_b": "C#CCC1CC=C1O", "delta_h_a_to_b_kj_per_mol": 56.0, "delta_g_a_to_b_kj_per_mol": 59.0}
{"tautomer_a": "C=C(C)C1CCC1=O", "tautomer_b": "CC(C)=C1CC=C1O", "delta_h_a_to_b_kj_per_mol": 46.3, "delta_g_a_to_b_kj_per_mol": 46.3}
{"tautomer_a": "C=C(C)C1CCC1=O", "tautomer_b": "C=C(C)C1=C(O)CC1", "delta_h_a_to_b_kj_per_mol": 34.9, "delta_g_a_to_b_kj_per_mol": 36.5}
{"tautomer_a": "C=C(C)C1CCC1=O", "tautomer_b": "CC(C)=C1CCC1=O", "delta_h_a_to_b_kj_per_mol": -22.5, "delta_g_a_to_b_kj_per_mol": -24.5}
{"tautomer_a": "C=C(C)C1CCC1=O", "tautomer_b": "C=C(C)C1CC=C1O", "delta_h_a_to_b_kj_per_mol": 60.0, "delta_g_a_to_b_kj_per_mol": 61.3}
{"tautomer_a": "C=CC1CCC1=O", "tautomer_b": "C=CC1=C(O)CC1", "delta_h_a_to_b_kj_per_mol": 34.8, "delta_g_a_to_b_kj_per_mol": 36.4}
{"tautomer_a": "C=CC1CCC1=O", "tautomer_b": "CC=C1CC=C1O", "delta_h_a_to_b_kj_per_mol": 46.3, "delta_g_a_to_b_kj_per_mol": 47.0}
{"tautomer_a": "C=CC1CCC1=O", "tautomer_b": "C=CC1CC=C1O", "delta_h_a_to_b_kj_per_mol": 59.5, "delta_g_a_to_b_kj_per_mol": 60.4}
{"tautomer_a": "C=CC1CCC1=O", "tautomer_b": "CC=C1CCC1=O", "delta_h_a_to_b_kj_per_mol": -17.6, "delta_g_a_to_b_kj_per_mol": -18.8}
{"tautomer_a": "C=CCC1CCC1=O", "tautomer_b": "C=CCC1CC=C1O", "delta_h_a_to_b_kj_per_mol": 59.6, "delta_g_a_to_b_kj_per_mol": 63.2}
{"tautomer_a": "C=CCC1CCC1=O", "tautomer_b": "C=CCC1=C(O)CC1", "delta_h_a_to_b_kj_per_mol": 52.6, "delta_g_a_to_b_kj_per_mol": 54.7}
{"tautomer_a": "CC#CC1CCC1=O", "tautomer_b": "CC#CC1CC=C1O", "delta_h_a_to_b_kj_per_mol": 60.8, "delta_g_a_to_b_kj_per_mol": 61.3}
{"tautomer_a": "CC#CC1CCC1=O", "tautomer_b": "CC#CC1=C(O)CC1", "delta_h_a_to_b_kj_per_mol": 33.1, "delta_g_a_to_b_kj_per_mol": 34.0}
{"tautomer_a": "CC(=O)C1CCC1=O", "tautomer_b": "CC(O)=C1CCC1=O", "delta_h_a_to_b_kj_per_mol": 14.2, "delta_g_a_to_b_kj_per_mol": 16.9}
{"tautomer_a": "CC(=O)C1CCC1=O", "tautomer_b": "C=C(O)C1CCC1=O", "delta_h_a_to_b_kj_per_mol": 51.6, "delta_g_a_to_b_kj_per_mol": 55.6}
{"tautomer_a": "CC(=O)C1CCC1=O", "tautomer_b": "C=C(O)C1=C(O)CC1", "delta_h_a_to_b_kj_per_mol": 84.0, "delta_g_a_to_b_kj_per_mol": 87.8}
{"tautomer_a": "CC(=O)C1CCC1=O", "tautomer_b": "C=C(O)C1CC=C1O", "delta_h_a_to_b_kj_per_mol": 113.4, "delta_g_a_to_b_kj_per_mol": 117.8}
{"tautomer_a": "CC(=O)NC1CCC1=O", "tautomer_b": "CC(O)=NC1CCC1=O", "delta_h_a_to_b_kj_per_mol": 43.3, "delta_g_a_to_b_kj_per_mol": 46.8}
{"tautomer_a": "CC(=O)NC1CCC1=O", "tautomer_b": "CC(=O)NC1=C(O)CC1", "delta_h_a_to_b_kj_per_mol": 25.7, "delta_g_a_to_b_kj_per_mol": 27.7}
{"tautomer_a": "CC(=O)NC1CCC1=O", "tautomer_b": "CC(=O)NC1CC=C1O", "delta_h_a_to_b_kj_per_mol": 42.4, "delta_g_a_to_b_kj_per_mol": 44.9}
{"tautomer_a": "CC(=O)NC1CCC1=O", "tautomer_b": "CC(O)=NC1CC=C1O", "delta_h_a_to_b_kj_per_mol": 115.6, "delta_g_a_to_b_kj_per_mol": 115.8}
{"tautomer_a": "CC(C)C1CCC1=O", "tautomer_b": "CC(C)C1=C(O)CC1", "delta_h_a_to_b_kj_per_mol": 60.0, "delta_g_a_to_b_kj_per_mol": 59.4}
{"tautomer_a": "CC(C)C1CCC1=O", "tautomer_b": "CC(C)C1CC=C1O", "delta_h_a_to_b_kj_per_mol": 63.0, "delta_g_a_to_b_kj_per_mol": 64.6}
{"tautomer_a": "CC1CCC1=O", "tautomer_b": "CC1=C(O)CC1", "delta_h_a_to_b_kj_per_mol": 55.7, "delta_g_a_to_b_kj_per_mol": 55.4}
{"tautomer_a": "CC1CCC1=O", "tautomer_b": "CC1CC=C1O", "delta_h_a_to_b_kj_per_mol": 62.6, "delta_g_a_to_b_kj_per_mol": 64.2}
{"tautomer_a": "CCC1CCC1=O", "tautomer_b": "CCC1=C(O)CC1", "delta_h_a_to_b_kj_per_mol": 57.7, "delta_g_a_to_b_kj_per_mol": 57.5}
{"tautomer_a": "CCC1CCC1=O", "tautomer_b": "CCC1CC=C1O", "delta_h_a_to_b_kj_per_mol": 62.3, "delta_g_a_to_b_kj_per_mol": 64.3}
{"tautomer_a": "CN(C)C1CCC1=O", "tautomer_b": "CN(C)C1CC=C1O", "delta_h_a_to_b_kj_per_mol": 61.2, "delta_g_a_to_b_kj_per_mol": 62.4}
{"tautomer_a": "CN(C)C1CCC1=O", "tautomer_b": "CN(C)C1=C(O)CC1", "delta_h_a_to_b_kj_per_mol": 48.4, "delta_g_a_to_b_kj_per_mol": 44.7}
{"tautomer_a": "CP(C)C1CCC1=O", "tautomer_b": "CP(C)C1CC=C1O", "delta_h_a_to_b_kj_per_mol": 67.6, "delta_g_a_to_b_kj_per_mol": 67.6}
{"tautomer_a": "CP(C)C1CCC1=O", "tautomer_b": "CP(C)C1=C(O)CC1", "delta_h_a_to_b_kj_per_mol": 52.0, "delta_g_a_to_b_kj_per_mol": 50.1}